## Computed conformers (isolated molecules, atoms numbered as in the SMILES, hydrogens last, from a machine-learned potential, ±0.1 kcal/mol)

### N#Cc1ccc(/C=C/C=N\C(F)(F)F)cc1

conformer,shape,energy above the lowest (kcal/mol)
1,C5-C6-C7-C8 -1°; C7-C8-C9-N10 180°; C9-N10-C11-F12 180°,0.00
2,C5-C6-C7-C8 -169°; C7-C8-C9-N10 38°; C9-N10-C11-F12 41°,5.81

### N#Cc1ccc(/C=C\C=N/C(F)(F)F)cc1

conformer,shape,energy above the lowest (kcal/mol)
1,C5-C6-C7-C8 42°; C7-C8-C9-N10 -170°; C9-N10-C11-F12 55°,0.00
2,C5-C6-C7-C8 89°; C7-C8-C9-N10 179°; C9-N10-C11-F12 -180°,1.67

### N#Cc1ccc(/C=C\C=N\C(F)(F)F)cc1

conformer,shape,energy above the lowest (kcal/mol)
1,C5-C6-C7-C8 -41°; C7-C8-C9-N10 174°; C9-N10-C11-F12 -121°,0.00
2,C5-C6-C7-C8 91°; C7-C8-C9-N10 -180°; C9-N10-C11-F12 60°,2.59
3,C5-C6-C7-C8 23°; C7-C8-C9-N10 -20°; C9-N10-C11-F12 125°,4.03

### O=CC(O)(O)Cc1ccco1

conformer,shape,energy above the lowest (kcal/mol)
1,O1-C2-C3-O4 117°; C2-C3-O4-H13 -85°; C2-C3-O5-H14 2°; C2-C3-C6-C7 55°; C3-C6-C7-C8 103°; hydrogen bond O5-H···O1 2.01 Å,0.00
2,O1-C2-C3-O4 5°; C2-C3-O4-H13 -23°; C2-C3-O5-H14 -167°; C2-C3-C6-C7 -179°; C3-C6-C7-C8 114°; hydrogen bond O4-H···O1 2.13 Å,0.59
3,O1-C2-C3-O4 0°; C2-C3-O4-H13 -1°; C2-C3-O5-H14 83°; C2-C3-C6-C7 57°; C3-C6-C7-C8 91°; hydrogen bond O4-H···O1 2.00 Å,0.90
4,O1-C2-C3-O4 133°; C2-C3-O4-H13 -163°; C2-C3-O5-H14 -75°; C2-C3-C6-C7 -179°; C3-C6-C7-C8 116°,1.25
5,O1-C2-C3-O4 0°; C2-C3-O4-H13 -15°; C2-C3-O5-H14 168°; C2-C3-C6-C7 62°; C3-C6-C7-C8 105°; hydrogen bond O4-H···O1 2.06 Å,1.58

19
O=CC(O)(O)Cc1ccco1 conformer 1, 0.00 kcal/mol
O 0.719 -0.072 -2.586
C 0.869 0.719 -1.688
C 1.567 0.321 -0.384
O 2.730 1.119 -0.288
O 1.889 -1.025 -0.436
C 0.730 0.645 0.847
C -0.622 0.039 0.804
C -1.193 -1.037 1.396
C -2.535 -1.112 0.897
C -2.672 -0.078 0.035
O -1.517 0.640 -0.038
H 0.569 1.772 -1.774
H 3.413 0.670 -0.796
H 1.601 -1.341 -1.306
H 0.658 1.730 0.940
H 1.280 0.267 1.706
H -0.714 -1.698 2.096
H -3.289 -1.835 1.149
H -3.483 0.275 -0.574

19
O=CC(O)(O)Cc1ccco1 conformer 2, 0.59 kcal/mol
O -2.699 -2.632 -0.656
C -2.298 -1.557 -1.021
C -1.332 -0.729 -0.176
O -0.947 -1.444 0.947
O -2.091 0.414 0.129
C -0.077 -0.376 -0.981
C 0.900 0.406 -0.184
C 2.146 0.150 0.278
C 2.553 1.307 1.020
C 1.522 2.178 0.957
O 0.498 1.651 0.224
H -2.627 -1.096 -1.965
H -1.629 -2.108 1.107
H -1.495 1.080 0.490
H -0.381 0.185 -1.866
H 0.407 -1.298 -1.300
H 2.703 -0.757 0.120
H 3.487 1.464 1.528
H 1.358 3.164 1.349

19
O=CC(O)(O)Cc1ccco1 conformer 3, 0.90 kcal/mol
O 1.151 -1.796 -2.406
C 0.883 -0.931 -1.607
C -0.537 -0.371 -1.494
O -1.351 -1.015 -2.414
O -0.454 1.011 -1.771
C -1.119 -0.519 -0.091
C -0.311 0.118 0.978
C -0.305 1.350 1.543
C 0.762 1.355 2.498
C 1.324 0.125 2.440
O 0.685 -0.648 1.518
H 1.641 -0.471 -0.960
H -0.781 -1.633 -2.895
H -0.470 1.100 -2.728
H -1.236 -1.582 0.115
H -2.109 -0.067 -0.127
H -0.970 2.157 1.295
H 1.064 2.162 3.140
H 2.134 -0.345 2.965

19
O=CC(O)(O)Cc1ccco1 conformer 4, 1.25 kcal/mol
O -1.472 2.962 -1.410
C -1.236 1.907 -1.936
C -0.567 0.727 -1.236
O -1.364 -0.372 -1.567
O 0.731 0.592 -1.771
C -0.431 0.961 0.261
C 0.248 -0.161 0.953
C 1.410 -0.279 1.636
C 1.509 -1.650 2.045
C 0.401 -2.266 1.575
O -0.389 -1.376 0.905
H -1.467 1.715 -3.000
H -1.162 -1.088 -0.952
H 0.635 0.203 -2.646
H -1.430 1.123 0.666
H 0.140 1.873 0.416
H 2.115 0.512 1.819
H 2.298 -2.109 2.613
H 0.032 -3.273 1.629

### CC(C)CNC(=O)OCc1ccccc1

conformer,shape,energy above the lowest (kcal/mol)
1,C1-C2-C4-N5 176°; C2-C4-N5-C6 -76°; C4-N5-C6-O7 -10°; N5-C6-O8-C9 -174°; C6-O8-C9-C10 82°,0.00
2,C1-C2-C4-N5 61°; C2-C4-N5-C6 78°; C4-N5-C6-O7 8°; N5-C6-O8-C9 -175°; C6-O8-C9-C10 87°,0.16
3,C1-C2-C4-N5 -62°; C2-C4-N5-C6 101°; C4-N5-C6-O7 1°; N5-C6-O8-C9 -174°; C6-O8-C9-C10 85°,0.46
4,C1-C2-C4-N5 62°; C2-C4-N5-C6 80°; C4-N5-C6-O7 7°; N5-C6-O8-C9 -178°; C6-O8-C9-C10 -179°,0.96

### CC#CN[C@@H](Oc1ccccc1)C(=O)O

conformer,shape,energy above the lowest (kcal/mol)
1,C3-N4-C5-O6 136°; N4-C5-O6-C7 -75°; C5-O6-C7-C8 -175°; N4-C5-C13-O14 -17°; C5-C13-O15-H26 178°,0.00
2,C3-N4-C5-O6 60°; N4-C5-O6-C7 -115°; C5-O6-C7-C8 129°; N4-C5-C13-O14 -27°; C5-C13-O15-H26 176°,0.00
3,C3-N4-C5-O6 65°; N4-C5-O6-C7 -122°; C5-O6-C7-C8 47°; N4-C5-C13-O14 -25°; C5-C13-O15-H26 176°,0.10
4,C3-N4-C5-O6 70°; N4-C5-O6-C7 -150°; C5-O6-C7-C8 -22°; N4-C5-C13-O14 130°; C5-C13-O15-H26 -179°,0.38
5,C3-N4-C5-O6 72°; N4-C5-O6-C7 -157°; C5-O6-C7-C8 -13°; N4-C5-C13-O14 125°; C5-C13-O15-H26 180°,0.41